**Conformers, calculated (gas phase, atoms numbered as in the SMILES, hydrogens last, from a machine-learned potential, ±0.1 kcal/mol)**

CC[C@H]1[C@@H]2[C@H](C[C@@H]1OC(=O)c1ccccn1)OCC[C@H]2C(C)(C)C:

conformer,shape,relative energy (kcal/mol)
1,C1-C2-C3-C4 -180°; C6-C7-O8-C9 165°; C7-O8-C9-O10 -2°; O8-C9-C11-C12 -9°; C19-C20-C21-C22 -71°,0.00
2,C1-C2-C3-C4 180°; C6-C7-O8-C9 82°; C7-O8-C9-O10 -1°; O8-C9-C11-C12 -178°; C19-C20-C21-C22 177°,0.12
3,C1-C2-C3-C4 -180°; C6-C7-O8-C9 80°; C7-O8-C9-O10 0°; O8-C9-C11-C12 -8°; C19-C20-C21-C22 170°,0.32
4,C1-C2-C3-C4 -68°; C6-C7-O8-C9 166°; C7-O8-C9-O10 -2°; O8-C9-C11-C12 178°; C19-C20-C21-C22 167°,0.80
5,C1-C2-C3-C4 179°; C6-C7-O8-C9 82°; C7-O8-C9-O10 0°; O8-C9-C11-C12 8°; C19-C20-C21-C22 56°,1.74

CC#CC(=O)CC(=O)c1ccc(C(F)(F)F)cc1:

conformer,shape,relative energy (kcal/mol)
1,C3-C4-C6-C7 -61°; C4-C6-C7-O8 108°; C6-C7-C9-C10 -180°; C11-C12-C13-F14 -60°,0.00
2,C3-C4-C6-C7 59°; C4-C6-C7-O8 -111°; C6-C7-C9-C10 -179°; C11-C12-C13-F14 -39°,0.02
3,C3-C4-C6-C7 -61°; C4-C6-C7-O8 107°; C6-C7-C9-C10 1°; C11-C12-C13-F14 -32°,0.04
4,C3-C4-C6-C7 -58°; C4-C6-C7-O8 109°; C6-C7-C9-C10 0°; C11-C12-C13-F14 92°,0.04
5,C3-C4-C6-C7 -63°; C4-C6-C7-O8 106°; C6-C7-C9-C10 2°; C11-C12-C13-F14 40°,0.06

CSC[C@H](CCS(C)(=O)=O)C(C)C:

conformer,shape,relative energy (kcal/mol)
1,C1-S2-C3-C4 -62°; S2-C3-C4-C5 -44°; C3-C4-C5-C6 -64°; C4-C5-C6-S7 178°; C5-C6-S7-C8 -68°,0.00
2,C1-S2-C3-C4 -65°; S2-C3-C4-C5 -65°; C3-C4-C5-C6 89°; C4-C5-C6-S7 68°; C5-C6-S7-C8 59°,1.11
3,C1-S2-C3-C4 62°; S2-C3-C4-C5 177°; C3-C4-C5-C6 64°; C4-C5-C6-S7 165°; C5-C6-S7-C8 64°,1.31
4,C1-S2-C3-C4 177°; S2-C3-C4-C5 75°; C3-C4-C5-C6 -79°; C4-C5-C6-S7 -173°; C5-C6-S7-C8 -67°,1.31
5,C1-S2-C3-C4 179°; S2-C3-C4-C5 -168°; C3-C4-C5-C6 77°; C4-C5-C6-S7 -180°; C5-C6-S7-C8 -179°,1.35

CS(=O)(=O)c1cc(OC(=O)c2cncc(C(=O)O)n2)sn1:

conformer,shape,relative energy (kcal/mol)
1,C1-S2-C5-C6 170°; C6-C7-O8-C9 180°; C7-O8-C9-O10 1°; O8-C9-C11-C12 179°; C14-C15-C16-O17 0°; hydrogen bond O18-H···N19 2.05 Å,0.00
2,C1-S2-C5-C6 -147°; C6-C7-O8-C9 -180°; C7-O8-C9-O10 0°; O8-C9-C11-C12 2°; C14-C15-C16-O17 0°; hydrogen bond O18-H···N19 2.05 Å,0.47
3,C1-S2-C5-C6 173°; C6-C7-O8-C9 180°; C7-O8-C9-O10 1°; O8-C9-C11-C12 0°; C14-C15-C16-O17 0°; hydrogen bond O18-H···N19 2.05 Å,0.60
4,C1-S2-C5-C6 167°; C6-C7-O8-C9 180°; C7-O8-C9-O10 1°; O8-C9-C11-C12 -180°; C14-C15-C16-O17 -1°,1.37
5,C1-S2-C5-C6 -174°; C6-C7-O8-C9 11°; C7-O8-C9-O10 0°; O8-C9-C11-C12 -177°; C14-C15-C16-O17 0°; hydrogen bond O18-H···N19 2.04 Å,3.19

CC(=O)c1c(N[C@](O)(c2ccsc2)S(N)(=O)=O)oc([N+](=O)[O-])c1O:

conformer,shape,relative energy (kcal/mol)
1,C1-C2-C4-C5 175°; C4-C5-N6-C7 -153°; C5-N6-C7-O8 -52°; N6-C7-O8-H29 60°; N6-C7-C9-C10 -52°; hydrogen bond N6-H···O3 1.95 Å; hydrogen bond O24-H···O21 1.89 Å,0.00
2,C1-C2-C4-C5 -179°; C4-C5-N6-C7 164°; C5-N6-C7-O8 72°; N6-C7-O8-H29 61°; N6-C7-C9-C10 -51°; hydrogen bond N6-H···O3 2.00 Å; hydrogen bond O8-H···O16 2.29 Å; hydrogen bond O24-H···O21 1.88 Å,0.80
3,C1-C2-C4-C5 -180°; C4-C5-N6-C7 -169°; C5-N6-C7-O8 80°; N6-C7-O8-H29 166°; N6-C7-C9-C10 -52°; hydrogen bond N6-H···O3 1.97 Å; hydrogen bond O8-H···O16 2.26 Å; hydrogen bond O24-H···O21 1.88 Å,2.65
4,C1-C2-C4-C5 180°; C4-C5-N6-C7 -170°; C5-N6-C7-O8 69°; N6-C7-O8-H29 60°; N6-C7-C9-C10 -37°; hydrogen bond N6-H···O3 1.98 Å; hydrogen bond O24-H···O21 1.87 Å,3.14

CC(C)(C)C(=N)CO:

conformer,shape,relative energy (kcal/mol)
1,C1-C2-C5-N6 -17°; C2-C5-C7-O8 171°; C5-C7-O8-H21 7°; hydrogen bond O8-H···N6 1.96 Å,0.00
2,C1-C2-C5-N6 16°; C2-C5-C7-O8 -169°; C5-C7-O8-H21 73°; hydrogen bond N6-H···O8 2.21 Å,2.37
3,C1-C2-C5-N6 -101°; C2-C5-C7-O8 -169°; C5-C7-O8-H21 -171°; hydrogen bond N6-H···O8 2.11 Å,2.71